# Isomers (calculated, isolated molecules, 298.15 K, from a machine-learned potential, ±0.8 kJ/mol)

## C6H12OS2

isomer,relative enthalpy (kJ/mol)
CO[C@H]1CCS[C@H](S)C1,0
CO[C@H]1CCS[C@@H](S)C1,3

## C7H11BrO

isomer,relative enthalpy (kJ/mol)
C=C(Br)CO/C=C/CC,0
C=C(Br)CO/C=C\CC,1